**Heart of single atoms of Al, Al20, computed**

Start (Å):
Al (-0.02, 1.89, 0.13); Al (0.84, 3.42, -0.06); Al (2.33, 4.22, -0.07); Al (3.97, 4.19, 0.08); Al (5.38, 3.03, -0.01); Al (5.87, 1.31, 0.00); Al (5.26, -0.40, 0.06); Al (4.17, -1.67, 0.00); Al (2.86, -2.93, -0.01); Al (1.56, -3.94, 0.02); Al (0.30, -5.31, -0.08); Al (-1.59, -4.03, -0.01); Al (-2.89, -2.89, 0.01); Al (-4.10, -1.69, 0.04); Al (-5.16, -0.34, 0.08); Al (-5.69, 1.30, -0.04); Al (-5.35, 3.08, -0.06); Al (-4.13, 4.11, 0.01); Al (-2.26, 4.32, 0.08); Al (-0.82, 3.33, -0.03)

Relaxed: Al20
Energy released: 112.4 eV, ±2%

Relaxed positions (Å):
Al (0.45, 0.40, 1.83); Al (-0.96, 2.39, 0.55); Al (1.70, 2.41, 0.66); Al (4.08, 3.59, -0.03); Al (2.90, 2.07, -1.75); Al (4.25, 1.18, 0.59); Al (0.40, 1.52, -1.62); Al (3.82, -1.31, 0.84); Al (1.59, -0.53, -0.52); Al (2.65, -3.06, -0.54); Al (0.02, -2.96, -0.38); Al (1.50, -2.00, 1.82); Al (-1.04, -1.94, 1.89); Al (-3.84, -0.02, -0.54); Al (-1.11, -0.66, -0.68); Al (-2.17, 1.49, -1.93); Al (-4.87, 2.08, -1.76); Al (-2.97, 3.83, -0.96); Al (-3.61, 2.23, 0.92); Al (-2.25, 0.26, 1.77)

**Heart of single atoms of B, B20**

Start (Å):
B (0.08, 1.53, -0.05); B (0.61, 2.85, -0.10); B (1.82, 3.62, 0.05); B (3.32, 3.39, 0.06); B (4.53, 2.51, 0.07); B (4.84, 1.20, -0.03); B (4.38, -0.25, 0.08); B (3.39, -1.32, 0.03); B (2.43, -2.32, -0.01); B (1.30, -3.37, -0.13); B (0.41, -4.50, -0.12); B (-1.26, -3.40, 0.07); B (-2.38, -2.27, -0.11); B (-3.40, -1.35, -0.01); B (-4.46, -0.12, 0.01); B (-4.86, 1.08, -0.06); B (-4.46, 2.48, 0.01); B (-3.28, 3.52, 0.03); B (-1.97, 3.66, -0.04); B (-0.73, 2.76, -0.04)

Relaxed: B20
Energy released: 560 kcal/mol, ±2%

Relaxed positions (Å):
B (1.30, 0.07, -0.19); B (0.23, 1.34, 0.12); B (1.72, 1.76, 0.19); B (3.05, 2.67, 0.51); B (4.18, 3.68, 0.83); B (4.83, 2.47, 0.20); B (4.10, 1.16, -0.09); B (3.04, -0.05, -0.32); B (2.24, -1.36, -0.50); B (0.74, -1.67, -0.41); B (-0.85, -1.91, -0.18); B (-2.38, -2.17, 0.05); B (-3.57, -1.12, 0.11); B (-1.90, -0.57, -0.13); B (-4.60, 0.10, -0.03); B (-4.26, 1.63, -0.04); B (-2.79, 2.07, -0.33); B (-3.03, 0.56, 0.40); B (-1.44, 1.18, -0.14); B (-0.32, -0.14, -0.31)

**House of single atoms of Ca and F, Ca8F8**

Start (Å):
F -4.31 -0.02 0.02
Ca -2.29 0.01 -0.04
F -0.25 -0.07 -0.03
Ca 1.80 -0.03 0.04
F 3.70 0.07 0.03
Ca 4.38 1.37 -0.03
F 4.31 3.41 0.03
Ca 4.27 5.43 -0.07
F 3.04 6.95 0.07
Ca 1.57 8.45 -0.02
F 0.19 9.99 -0.04
Ca -1.27 8.81 0.11
F -2.71 7.42 -0.02
Ca -4.04 5.99 -0.01
F -4.33 4.06 0.05
Ca -4.32 2.01 -0.04

Relaxed: Ca8F8
Energy released: 275 kcal/mol, ±2%

Relaxed positions (Å):
F -2.41 2.09 0.59
Ca -0.31 1.80 0.29
F 0.43 0.15 -0.85
Ca 2.42 0.22 -1.62
F 3.48 0.35 0.23
Ca 3.43 2.26 1.21
F 4.45 3.48 -0.22
Ca 3.46 3.67 -2.10
F 2.24 5.35 -1.61
Ca 0.76 5.33 -0.05
F 0.25 7.16 0.97
Ca -1.80 7.45 1.46
F -3.53 8.34 0.59
Ca -5.13 6.96 0.97
F -4.95 5.11 -0.08
Ca -3.08 4.10 0.26

**Ladder of single atoms of C, C17**

Start (Å):
C -0.02 -0.02 0.04
C -0.12 1.34 -0.03
C -0.00 2.55 -0.02
C -0.04 3.89 -0.01
C -0.05 4.98 0.05
C -0.04 6.40 0.12
C -0.08 7.58 -0.02
C 2.72 0.05 -0.13
C 2.70 1.29 -0.03
C 2.55 2.65 -0.04
C 2.56 3.80 -0.08
C 2.67 5.09 -0.06
C 2.65 6.37 -0.00
C 2.65 7.60 0.02
C 1.29 1.27 -0.02
C 1.38 3.96 -0.05
C 1.30 6.49 0.03

Relaxed: C17
Energy released: 642 kcal/mol, ±2%

**Snake of single atoms of C, H and S, C4H4S4**

Start (Å):
S (-0.02, 0.02, -0.06); H (0.76, 1.32, -0.03); C (2.13, 1.91, -0.05); S (3.17, 1.05, 0.01); H (3.96, -0.21, 0.06); C (4.89, -1.54, -0.09); S (6.05, -2.01, 0.00); H (7.06, -0.82, 0.05); C (7.91, 0.41, -0.18); S (8.73, 1.60, -0.07); H (10.15, 1.87, -0.06); C (10.97, 0.74, 0.01)

Relaxed: C2H2S, CHS, HS and CS
Energy released: 14.5 eV, ±2%

Heated to 2200 K, 1.5 ps at each temperature: CH2S2, C2H2S and CS

**Wheel of single atoms of O, O27**

Start (Å):
O 3.92 -0.03 0.03
O 3.59 1.36 -0.02
O 2.90 2.54 0.01
O 1.92 3.52 0.03
O 0.81 3.92 0.09
O -0.64 3.79 0.04
O -1.98 3.56 -0.02
O -3.05 2.49 -0.05
O -3.61 1.30 -0.06
O -3.98 -0.06 -0.07
O -3.68 -1.35 -0.01
O -2.96 -2.54 -0.03
O -2.16 -3.52 0.06
O -0.60 -3.90 0.08
O 0.71 -3.84 -0.00
O 1.89 -3.43 0.12
O 2.93 -2.51 -0.04
O 3.63 -1.40 -0.05
O -2.53 -0.01 -0.02
O -1.28 0.05 -0.06
O 0.03 0.04 0.04
O 1.35 -0.02 0.05
O 2.63 0.10 -0.04
O -0.03 -2.63 0.06
O 0.02 -1.37 -0.04
O -0.12 1.26 -0.05
O -0.03 2.61 -0.03

Relaxed: 2 O3, 10 O2 and O
Energy released: 8154 kJ/mol, ±2%

Heated to 2200 K, 1.5 ps at each temperature: 12 O2 and 3 O